Calculated conformers of NCNC(=S)NC(=O)O (gas phase, atoms numbered as in the SMILES, hydrogens last, ±0.004 eV)

{"conformer": "1", "shape": "H10-N1-C2-N3 56°; N1-C2-N3-C4 73°; C2-N3-C4-S5 1°; N3-C4-N6-C7 1°; C4-N6-C7-O8 0°; hydrogen bond N3-H···O8 1.90 Å", "relative_energy_ev": 0.000}
{"conformer": "2", "shape": "H10-N1-C2-N3 62°; N1-C2-N3-C4 -179°; C2-N3-C4-S5 0°; N3-C4-N6-C7 -1°; C4-N6-C7-O8 1°; hydrogen bond N3-H···O8 1.90 Å", "relative_energy_ev": 0.095}
{"conformer": "3", "shape": "H10-N1-C2-N3 -90°; N1-C2-N3-C4 169°; C2-N3-C4-S5 0°; N3-C4-N6-C7 0°; C4-N6-C7-O8 0°; hydrogen bond N3-H···O8 1.93 Å", "relative_energy_ev": 0.113}
{"conformer": "4", "shape": "H10-N1-C2-N3 -171°; N1-C2-N3-C4 69°; C2-N3-C4-S5 160°; N3-C4-N6-C7 177°; C4-N6-C7-O8 178°; hydrogen bond N6-H···N1 2.01 Å", "relative_energy_ev": 0.222}
{"conformer": "5", "shape": "H10-N1-C2-N3 -144°; N1-C2-N3-C4 -172°; C2-N3-C4-S5 1°; N3-C4-N6-C7 1°; C4-N6-C7-O8 180°", "relative_energy_ev": 0.298}